Computed reaction thermochemistry (gas phase, 298.15 K, ±1 kcal/mol)

reaction                                                                                                     type                                             heat of reaction (kcal/mol)  ΔG (kcal/mol)
CC(=O)Nc1cc(-c2ccccc2)no1 + nitric acid (O[N+](=O)[O-]) ⇌ CC(=O)Nc1onc(-c2ccccc2)c1[N+](=O)[O-] + water (O)  nitration of the aromatic ring with nitric acid  -23.4                        -20.8